**Calculated effects of one substituent (isolated molecules, 298.15 K, machine-learned potential, ±2 kJ/mol)**

**Bond dissociation enthalpy**

substituent: molecule, product, bond dissociation enthalpy (kJ/mol)
aminomethyl: NCC(O)C(=O)OC[N+](=O)[O-], NCC(O)C(=O)O[CH][N+](=O)[O-] + [H], 413
methyl: CC(O)C(=O)OC[N+](=O)[O-], CC(O)C(=O)O[CH][N+](=O)[O-] + [H], 414
methylthio: CSC(O)C(=O)OC[N+](=O)[O-], CSC(O)C(=O)O[CH][N+](=O)[O-] + [H], 415
dimethylamino: CN(C)C(O)C(=O)OC[N+](=O)[O-], CN(C)C(O)C(=O)O[CH][N+](=O)[O-] + [H], 419
tert-butyl: CC(C)(C)C(O)C(=O)OC[N+](=O)[O-], CC(C)(C)C(O)C(=O)O[CH][N+](=O)[O-] + [H], 419
mercapto: O=C(OC[N+](=O)[O-])C(O)S, O=C(O[CH][N+](=O)[O-])C(O)S + [H], 419
H: O=C(CO)OC[N+](=O)[O-], O=C(CO)O[CH][N+](=O)[O-] + [H], 420
cyclopropyl: O=C(OC[N+](=O)[O-])C(O)C1CC1, O=C(O[CH][N+](=O)[O-])C(O)C1CC1 + [H], 420
acetamido: CC(=O)NC(O)C(=O)OC[N+](=O)[O-], CC(=O)NC(O)C(=O)O[CH][N+](=O)[O-] + [H], 421
methoxy: COC(O)C(=O)OC[N+](=O)[O-], COC(O)C(=O)O[CH][N+](=O)[O-] + [H], 421
ethynyl: C#CC(O)C(=O)OC[N+](=O)[O-], C#CC(O)C(=O)O[CH][N+](=O)[O-] + [H], 422
bromo: O=C(OC[N+](=O)[O-])C(O)Br, O=C(O[CH][N+](=O)[O-])C(O)Br + [H], 423

tert-butyl: CC(C)(C)n1ccc(=O)cc1, CC(C)(C)n1c[c]c(=O)cc1 + [H], 482
methylthio: CSn1ccc(=O)cc1, CSn1c[c]c(=O)cc1 + [H], 483
isopropenyl: C=C(C)n1ccc(=O)cc1, C=C(C)n1c[c]c(=O)cc1 + [H], 483
mercapto: O=c1ccn(S)cc1, O=c1[c]cn(S)cc1 + [H], 484
cyclopropyl: O=c1ccn(C2CC2)cc1, O=c1[c]cn(C2CC2)cc1 + [H], 484
4-methylphenyl: Cc1ccc(-n2ccc(=O)cc2)cc1, Cc1ccc(-n2c[c]c(=O)cc2)cc1 + [H], 484
allyl: C=CCn1ccc(=O)cc1, C=CCn1c[c]c(=O)cc1 + [H], 484
acetamido: CC(=O)Nn1ccc(=O)cc1, CC(=O)Nn1c[c]c(=O)cc1 + [H], 485
oxiranyl: O=c1ccn(C2CO2)cc1, O=c1[c]cn(C2CO2)cc1 + [H], 485
propynyl: CC#Cn1ccc(=O)cc1, CC#Cn1c[c]c(=O)cc1 + [H], 485
4-cyanophenyl: N#Cc1ccc(-n2ccc(=O)cc2)cc1, N#Cc1ccc(-n2c[c]c(=O)cc2)cc1 + [H], 485
difluoromethyl: O=c1ccn(C(F)F)cc1, O=c1[c]cn(C(F)F)cc1 + [H], 486

**Proton affinity**

substituent: molecule, product, proton affinity (kJ/mol)
cyano: N#Cc1cccnc1S, N#Cc1ccc[nH+]c1S, 879
chloro: Sc1ncccc1Cl, Sc1[nH+]cccc1Cl, 904
formyl: O=Cc1cccnc1S, O=Cc1ccc[nH+]c1S, 911
carboxy: O=C(O)c1cccnc1S, O=C(O)c1ccc[nH+]c1S, 917
hydroxy: Oc1cccnc1S, Oc1ccc[nH+]c1S, 928
acetyl: CC(=O)c1cccnc1S, CC(=O)c1ccc[nH+]c1S, 928
carbamoyl: NC(=O)c1cccnc1S, NC(=O)c1ccc[nH+]c1S, 929
methyl: Cc1cccnc1S, Cc1ccc[nH+]c1S, 929
hydroxymethyl: OCc1cccnc1S, OCc1ccc[nH+]c1S, 936
amino: Nc1cccnc1S, Nc1ccc[nH+]c1S, 944
dimethylamino: CN(C)c1cccnc1S, CN(C)c1ccc[nH+]c1S, 950
aminomethyl: NCc1cccnc1S, NCc1ccc[nH+]c1S, 957